Calculated isomers (gas phase, 298.15 K)

C11H13ClO2 (±0.6 kcal/mol)

| isomer | relative enthalpy (kcal/mol) |
| --- | --- |
| O=C[C@H](CCO)Cc1ccc(Cl)cc1 | 21.0 |
| CC(=O)OC[C@H](Cl)c1ccc(C)cc1 | 0.0 |
| COC(=O)c1ccc(Cl)c(C(C)C)c1 | 1.1 |
| COC(=O)CCCc1ccc(Cl)cc1 | 4.1 |
| COC[C@H](C=O)Cc1ccc(Cl)cc1 | 29.6 |
| COc1ccc([C@H](Cl)CC(C)=O)cc1 | 19.5 |

C10H13NO3 (±0.6 kcal/mol)

| isomer | relative enthalpy (kcal/mol) |
| --- | --- |
| CCc1cc(NC(C)=O)oc1C(C)=O | 0.0 |
| N[C@](O)(C[C@@H]1CO1)Oc1ccccc1 | 30.2 |
| COC(=O)COCc1ccc(N)cc1 | 10.5 |
| CO[C@H](CO)NC(=O)c1ccccc1 | 3.2 |

C14H16N4 (±0.8 kcal/mol)

| isomer | relative enthalpy (kcal/mol) |
| --- | --- |
| CN(c1cccc2cncnc12)[C@H]1C[C@@H]2C[C@@H]2N1 | 5.5 |
| Cc1cnc(CN[C@H]2CCc3ccccc32)nn1 | 0.0 |

C9H14N2O3S (±0.7 kcal/mol)

| isomer | relative enthalpy (kcal/mol) |
| --- | --- |
| CCO[C@H]1CC[C@@](S)(Oc2conn2)C1 | 49.3 |
| COc1cccc(S(=O)(=O)NCCN)c1 | 5.7 |
| COCNS(=O)(=O)c1cccc(CN)c1 | 8.6 |
| C=C[C@]1(C(N)=O)CS[C@](/C=N/O)(OC)C1 | 36.7 |
| NCc1cccc(S(=O)(=O)NCCO)c1 | 0.0 |

C14H22N2S (±0.3 kcal/mol)

| isomer | relative enthalpy (kcal/mol) |
| --- | --- |
| c1ccn(CS[C@H]2CN[C@@H]3CCCC[C@@H]3C2)c1 | 2.2 |
| c1ccn(CS[C@H]2CN[C@H]3CCCC[C@H]3C2)c1 | 8.1 |
| c1ccn(CS[C@H]2CN[C@H]3CCCC[C@@H]3C2)c1 | 0.7 |
| c1ccn(CS[C@H]2CN[C@@H]3CCCC[C@H]3C2)c1 | 0.0 |

C8H13F4N (±0.2 kcal/mol)

| isomer | relative enthalpy (kcal/mol) |
| --- | --- |
| C[C@H]1CC[C@](F)(C(F)(F)F)CNC1 | 0.0 |
| C[C@H]1CC[C@@](F)(C(F)(F)F)CNC1 | 0.3 |

C11H16 (±0.2 kcal/mol)

| isomer | relative enthalpy (kcal/mol) |
| --- | --- |
| C#CC[C@H]1CC[C@H](C2CC2)C1 | 0.5 |
| C#CC[C@H]1CC[C@@H](C2CC2)C1 | 0.0 |

C12H12N2 (±0.2 kcal/mol)

| isomer | relative enthalpy (kcal/mol) |
| --- | --- |
| C#CC/N=C/C=C/c1ccc(N)cc1 | 0.0 |
| C#CC/N=C/C=C\c1ccc(N)cc1 | 3.2 |
| C#CC/N=C\C=C/c1ccc(N)cc1 | 5.7 |
| C#CC/N=C\C=C\c1ccc(N)cc1 | 2.4 |